Geometry (calculated, gas phase, Å, at the energy minimum)

CO[C@H]1CC[C@H](S(=O)(=O)c2coc(C(=O)CCC(N)=O)c2O)C1, C14H19NO7S:

42
C14H19NO7S
H -1.605 4.970 -2.410
H 2.575 -6.501 -1.546
C -1.507 -0.478 0.474
N 3.112 -5.908 -0.940
C -0.496 3.371 -0.571
C 3.286 -4.083 0.658
O 1.220 -5.098 -0.010
O -0.970 4.702 -0.443
O 2.162 -2.008 -0.833
C 2.429 -5.058 -0.129
C -1.371 -1.072 1.697
S -2.959 0.396 0.025
O -3.864 0.208 1.123
H 1.683 -3.495 1.986
O -3.331 0.007 -1.300
C -0.329 -0.834 -0.252
C 1.690 -2.211 0.289
H 3.021 -2.353 1.916
H -1.844 1.822 2.084
C -2.488 2.110 -0.003
H -1.282 6.423 -1.448
H 0.070 5.450 -2.068
C 0.427 -1.603 0.597
C 2.411 -3.036 1.321
O -0.223 -1.753 1.800
H -2.223 3.479 1.639
H -2.092 2.903 -2.005
H -2.035 -1.085 2.542
H 0.857 -0.944 -1.660
C -0.328 2.826 0.837
H -3.462 2.590 -0.103
H -1.070 1.551 -1.571
C -1.766 2.558 1.285
H 4.008 -3.613 -0.009
H 0.435 3.369 -1.147
H 3.843 -4.643 1.410
H 4.072 -5.735 -1.169
H 0.200 3.525 1.482
C -0.944 5.413 -1.660
O -0.001 -0.500 -1.496
H 0.240 1.894 0.791
C -1.551 2.446 -1.180

Rotational constants (GHz): 0.472, 0.118, 0.108

CO[C@H]1CC[C@](S)(N(C)C)[C@H](CC(=O)[C@H]2CCCNCC2)C1, C17H32N2O2S:

54
C17H32N2O2S
H -4.055 1.089 -0.189
H 2.657 1.838 4.032
C -0.225 -3.532 -0.859
H -3.580 -0.367 -1.077
H -3.349 -0.306 0.663
C 0.378 2.119 2.833
H 0.277 3.734 1.451
H 0.181 -3.514 0.158
H -2.034 0.438 -2.546
C -3.310 0.284 -0.248
C -1.916 1.286 -1.871
C 0.678 2.721 1.469
H -2.875 1.264 2.067
H -1.332 1.553 3.987
H 2.473 -4.214 -1.215
C -1.120 2.025 3.028
N -1.968 0.792 -0.498
C 0.509 -4.593 -1.677
H 0.820 1.112 2.897
N 1.895 -4.334 -2.036
H 0.471 -5.540 -1.137
H 2.547 3.361 4.939
H -1.502 0.182 1.971
C -0.166 -2.114 -1.422
O 1.178 0.779 -2.089
H 1.247 -3.297 -3.684
H -0.886 -1.492 -0.885
C 2.287 2.869 4.006
C 1.059 0.020 -1.152
H -0.472 -2.098 -2.472
H 2.774 3.396 3.183
H 3.219 -1.660 -2.067
H -0.029 -4.751 -2.615
H 0.204 -0.262 0.779
H -1.517 3.040 3.069
H 1.645 -1.835 -0.338
C 0.756 0.514 0.250
H 1.755 2.786 1.300
C 0.071 1.885 0.337
C -1.464 1.730 0.497
C 2.199 -1.826 -2.424
S -2.291 3.403 0.392
C 2.084 -3.245 -2.986
C 1.235 -1.484 -1.291
H -1.269 -3.844 -0.767
O 0.883 2.899 3.901
H 2.042 -1.118 -3.239
H 0.278 2.401 -0.601
H -1.688 3.801 -0.734
H -2.718 2.005 -2.073
H 1.740 0.564 0.733
C -1.797 1.234 1.913
H -0.958 1.746 -2.088
H 2.981 -3.445 -3.575

Rotational constants (GHz): 0.387, 0.149, 0.129

CO[C@H]1CC[C@](S)(N(C)C)[C@H](CC(=O)[C@@H]2CCCNCC2)C1, C17H32N2O2S:

54
C17H32N2O2S
H 4.045 2.020 0.475
H 1.353 3.010 -0.037
C 3.889 -0.861 0.580
H -1.698 -2.189 -0.016
H 4.580 -2.060 -1.497
C -2.449 0.108 1.225
H -2.288 4.365 -1.440
C -0.085 -0.321 1.696
O -0.595 3.323 -1.770
C 2.630 0.619 -0.905
H 2.787 0.665 -3.063
C -4.052 -2.799 1.338
H 1.782 2.840 -2.528
H -3.737 -0.858 -0.214
H 2.049 1.023 1.135
H -2.475 2.606 -1.278
H -0.038 2.208 0.679
H -4.489 0.433 0.690
C -1.814 3.457 -1.077
C 0.722 2.123 -0.101
S 3.878 2.015 -0.852
H -4.734 -3.463 1.872
C 1.552 0.865 0.179
H 1.228 -1.269 0.338
H 4.981 -0.384 -1.911
H 3.633 -1.222 -2.714
H -1.663 -1.101 2.822
H -2.577 0.866 2.000
H -4.346 -1.211 2.606
H -0.574 -2.814 1.171
H 0.691 1.889 -3.525
N 3.244 -0.687 -0.714
H 4.778 -0.227 0.694
H 3.202 -0.646 1.395
H -0.636 1.286 -1.567
H -2.473 -4.233 1.312
H -2.481 -3.227 2.747
H -4.235 -2.960 0.272
H -1.671 3.542 0.003
C 4.158 -1.096 -1.771
H -0.086 -0.446 -0.448
C 0.638 -0.350 0.362
H 1.398 -0.201 -2.433
H 4.200 -1.900 0.671
C 2.004 0.701 -2.305
H -2.008 0.626 0.366
C 0.086 2.113 -1.485
C -2.616 -3.207 1.662
C -3.817 -0.423 0.784
C -1.464 -0.947 1.760
N -4.446 -1.428 1.624
O 0.417 0.193 2.674
C -1.536 -2.309 1.059
C 1.157 1.947 -2.541

Rotational constants (GHz): 0.379, 0.159, 0.130

CO[C@H]1CC[C@](S)(N(C)C)[C@@H](CC(=O)[C@H]2CCCNCC2)C1, C17H32N2O2S:

54
C17H32N2O2S
C -0.793 1.837 1.801
C -0.698 0.565 -0.360
H 0.368 -0.596 -3.451
H -2.378 -4.486 -1.830
H -1.815 0.260 -3.696
H 2.345 1.718 -0.594
H -2.989 -1.520 -4.582
C -0.025 0.488 -1.719
C -0.018 2.574 2.885
C 3.004 -1.270 0.698
C 0.099 -2.054 -1.893
H -1.105 4.921 3.044
H -2.157 4.515 4.417
H -0.557 -3.638 -0.628
C -1.736 -0.641 -3.085
H 1.570 2.216 4.272
H 2.455 -2.136 1.048
H -3.368 -3.481 -3.614
H -1.375 -2.226 -4.512
O -0.855 3.059 3.919
C 2.933 0.856 -0.303
C 1.933 1.073 2.478
H -2.468 3.800 2.827
C -2.206 -1.846 -3.898
H -1.716 -2.322 -0.697
C 0.999 1.657 3.531
H 0.660 2.072 0.267
H 2.668 0.416 2.945
H -1.051 -0.412 -0.035
H 3.578 -1.555 -0.183
H 0.626 -2.674 -2.622
H 0.116 -1.809 1.087
O 0.608 1.432 -2.145
H -1.481 2.522 1.301
S 0.382 -1.114 2.198
N 2.104 -0.189 0.304
C -0.285 -0.730 -2.587
H 3.716 -0.973 1.479
H 3.750 1.175 0.356
H -1.105 -4.186 -3.017
H -1.389 1.052 2.271
C 0.129 1.239 0.734
H 3.374 0.448 -1.211
H 0.464 0.868 4.064
C -1.021 -2.911 -1.300
C -1.687 4.124 3.519
C -1.819 -3.697 -2.335
H 0.834 -1.819 -1.120
C 1.200 0.311 1.360
H 0.509 3.426 2.427
N -2.787 -2.878 -3.048
H -1.595 1.169 -0.528
H 2.482 1.891 2.007
H -2.427 -0.525 -2.248

Rotational constants (GHz): 0.406, 0.154, 0.142

CO[C@H]1CC[C@H](S)[C@](OC)(OC(F)(F)F)[C@](C)([N+](=O)[O-])C1, C11H18F3NO5S:

39
C11H18F3NO5S
H 0.362 0.516 -2.222
H -3.053 1.467 -1.876
C 0.396 -2.248 -0.630
H 1.786 -0.683 -1.072
H 2.069 2.402 0.284
O -2.256 -0.360 -2.494
H 2.170 0.915 3.523
H 0.547 1.304 2.935
H 1.940 2.217 2.332
H 2.302 1.314 -1.084
H -1.332 -2.593 -1.840
H -0.942 1.569 -1.761
C -1.332 -0.510 -1.427
F 0.601 -2.208 2.493
H -3.994 0.507 -3.034
H 1.265 2.731 -1.250
H 3.586 -1.070 0.828
C 1.421 -1.195 -0.185
H 0.961 -3.089 -1.033
C -0.380 0.692 -1.442
H -0.075 -1.687 -2.659
H -0.137 -2.632 0.236
O -0.371 -0.489 1.421
F -1.541 -2.031 2.379
C -3.358 0.456 -2.156
O -1.769 1.704 0.620
O 1.830 0.256 1.648
O -0.142 3.028 1.129
H -1.873 -0.562 -0.481
H -3.919 0.026 -1.322
C 1.582 1.945 -0.567
S 2.849 -2.122 0.462
C 1.595 1.242 2.662
C -0.404 -1.347 2.461
C 0.840 -0.083 0.754
N -0.592 2.020 0.605
C -0.592 -1.804 -1.703
C 0.376 1.108 -0.168
F -0.416 -0.704 3.630

Rotational constants (GHz): 0.357, 0.270, 0.247

CO[C@H]1CC[C@H](S)[C@](OC)(OC(F)(F)F)[C@@](C)([N+](=O)[O-])C1, C11H18F3NO5S:

39
C11H18F3NO5S
H -0.404 2.030 -2.158
C 3.749 -2.096 -0.420
H -0.127 3.035 -0.727
O 1.357 0.705 1.657
C -0.964 0.661 0.285
H -0.492 -0.557 1.983
C 0.379 0.931 -0.495
H -0.955 1.204 2.973
H 4.757 -1.696 -0.387
C -1.583 1.850 2.363
C -0.599 -1.933 0.358
H -0.993 -2.763 0.941
H -3.286 -1.353 0.516
H 1.487 0.277 -2.189
H 3.524 -2.569 0.538
H 1.164 -3.143 0.263
O -1.948 0.522 -0.795
H -1.068 -2.005 -0.627
C 0.917 -2.081 0.277
C -1.083 -0.667 1.079
F -3.742 1.521 0.122
C 0.258 2.211 -1.317
O 2.887 -1.012 -0.690
N 1.486 1.182 0.537
H 1.369 -1.663 1.178
H 1.243 2.465 -1.695
O -1.181 1.823 0.995
H -2.630 1.584 2.475
S -2.772 -0.975 1.692
H 3.685 -2.850 -1.211
H -0.077 -0.484 -1.990
H 1.554 -2.127 -1.772
F -3.731 0.876 -1.928
F -2.604 2.602 -1.328
O 2.446 1.829 0.177
H -1.425 2.879 2.669
C 0.823 -0.179 -1.456
C -2.974 1.378 -0.954
C 1.551 -1.410 -0.939

Rotational constants (GHz): 0.466, 0.229, 0.210